Conformers, computed (gas phase, atoms numbered as in the SMILES, hydrogens last, ±0.4 kJ/mol)

COC(=O)[C@@]1(S(N)(=O)=O)CCCCC[C@H]2NCNC[C@@H]21:

| conformer | shape | relative energy (kJ/mol) |
| --- | --- | --- |
| 1 | C1-O2-C3-O4 1°; O2-C3-C5-S6 178°; C3-C5-S6-N7 55°; C5-S6-N7-H24 -89°; C14 on C15 equatorial; C5 on C20 equatorial | 0.00 |
| 2 | C1-O2-C3-O4 -1°; O2-C3-C5-S6 -10°; C3-C5-S6-N7 61°; C5-S6-N7-H24 136°; C14 on C15 equatorial; C5 on C20 equatorial | 6.41 |
| 3 | C1-O2-C3-O4 -2°; O2-C3-C5-S6 11°; C3-C5-S6-N7 53°; C5-S6-N7-H24 -98°; C14 on C15 equatorial; C5 on C20 equatorial | 6.80 |
| 4 | C1-O2-C3-O4 1°; O2-C3-C5-S6 32°; C3-C5-S6-N7 -70°; C5-S6-N7-H24 -144°; C14 on C15 equatorial; C5 on C20 equatorial | 10.94 |
| 5 | C1-O2-C3-O4 4°; O2-C3-C5-S6 27°; C3-C5-S6-N7 -70°; C5-S6-N7-H24 -55°; hydrogen bond N7-H···N18 2.06 Å | 21.66 |

COC(=O)[C@@]1(S(N)(=O)=O)CCCCC[C@H]2NCNC[C@H]21:

| conformer | shape | relative energy (kJ/mol) |
| --- | --- | --- |
| 1 | C1-O2-C3-O4 -3°; O2-C3-C5-S6 -67°; C3-C5-S6-N7 80°; C5-S6-N7-H24 131°; C14 on C15 axial; C5 on C20 equatorial | 0.00 |
| 2 | C1-O2-C3-O4 2°; O2-C3-C5-S6 109°; C3-C5-S6-N7 72°; C5-S6-N7-H24 142°; C14 on C15 axial; C5 on C20 equatorial | 0.94 |
| 3 | C1-O2-C3-O4 -2°; O2-C3-C5-S6 -65°; C3-C5-S6-N7 -31°; C5-S6-N7-H24 120°; C14 on C15 axial; C5 on C20 equatorial | 3.33 |
| 4 | C1-O2-C3-O4 -3°; O2-C3-C5-S6 -68°; C3-C5-S6-N7 -162°; C5-S6-N7-H24 106°; C14 on C15 axial; C5 on C20 equatorial | 8.20 |
| 5 | C1-O2-C3-O4 2°; O2-C3-C5-S6 67°; C3-C5-S6-N7 165°; C5-S6-N7-H24 -103°; C14 on C15 axial; C5 on C20 equatorial | 12.01 |